Conformers (computed, isolated molecules, atoms numbered as in the SMILES, hydrogens last, ±0.004 eV)

COC(=O)C/C(=N/O)c1cccs1

| conformer | shape | relative energy (eV) |
| --- | --- | --- |
| 1 | C1-O2-C3-O4 2°; O2-C3-C5-C6 30°; C3-C5-C6-N7 -115°; C6-N7-O8-H19 179°; C5-C6-C9-C10 -173° | 0.000 |
| 2 | C1-O2-C3-O4 -1°; O2-C3-C5-C6 -33°; C3-C5-C6-N7 114°; C6-N7-O8-H19 -179°; C5-C6-C9-C10 173° | 0.000 |
| 3 | C1-O2-C3-O4 -1°; O2-C3-C5-C6 164°; C3-C5-C6-N7 110°; C6-N7-O8-H19 -179°; C5-C6-C9-C10 170° | 0.001 |

COC(=O)C/C(CF)=N/O

| conformer | shape | relative energy (eV) |
| --- | --- | --- |
| 1 | C1-O2-C3-O4 0°; O2-C3-C5-C6 170°; C3-C5-C6-C7 -62°; C5-C6-C7-F8 -13°; C6-N9-O10-H18 -179° | 0.000 |
| 2 | C1-O2-C3-O4 -1°; O2-C3-C5-C6 -19°; C3-C5-C6-C7 -62°; C5-C6-C7-F8 -5°; C6-N9-O10-H18 -179° | 0.031 |

COC(=O)C/C(CF)=N\O

| conformer | shape | relative energy (eV) |
| --- | --- | --- |
| 1 | C1-O2-C3-O4 0°; O2-C3-C5-C6 -167°; C3-C5-C6-C7 -82°; C5-C6-C7-F8 -56°; C6-N9-O10-H18 180° | 0.000 |
| 2 | C1-O2-C3-O4 -1°; O2-C3-C5-C6 163°; C3-C5-C6-C7 87°; C5-C6-C7-F8 57°; C6-N9-O10-H18 -179° | 0.000 |
| 3 | C1-O2-C3-O4 0°; O2-C3-C5-C6 -159°; C3-C5-C6-C7 -89°; C5-C6-C7-F8 -56°; C6-N9-O10-H18 180° | 0.001 |
| 4 | C1-O2-C3-O4 1°; O2-C3-C5-C6 33°; C3-C5-C6-C7 -103°; C5-C6-C7-F8 -56°; C6-N9-O10-H18 179° | 0.028 |